Calculated isomers (isolated molecules, 298.15 K)

**C14H26N2O2S (±1.2 kJ/mol)**

| isomer | enthalpy above the lowest of these (kJ/mol) |
| --- | --- |
| CC[C@]12NCS[C@]1(C(C)=O)C[C@H](N(C)C)[C@H]2CCO | 0.0 |
| CC[C@]12NCS[C@]1(C(C)=O)C[C@@H](N(C)C)[C@@H]2CCO | 1.1 |
| CC[C@]12NCS[C@]1(C(C)=O)C[C@H](N(C)C)[C@@H]2CCO | 29.2 |
| CC[C@]12NCS[C@]1(C(C)=O)C[C@@H](N(C)C)[C@H]2CCO | 46.6 |

**C15H17N3O3 (±4 kJ/mol)**

| isomer | enthalpy above the lowest of these (kJ/mol) |
| --- | --- |
| C[C@H](c1ccccc1)[C@]1(C(=O)NC(N)=O)CC[C@@H](C#N)O1 | 0.0 |
| NCc1cc(OC(=O)[C@H]2CCCc3ocnc3C2)ccn1 | 122.2 |
| CC(=O)OCc1cnccc1CCNc1ccn(C=O)c1 | 132.1 |
| COc1ccc2ccoc2c1C[C@H](Cc1ccn[nH]1)NO | 354.0 |
| O=C(Oc1cccc2conc12)[C@]12NCCCCC[C@H]1N2 | 374.4 |
| COc1ccc(/N=C/c2conn2)c([C@H](C)[C@H]2CCO2)c1 | 470.1 |
| O=C(c1nccnc1NO)C1(C#C[C@H]2C[C@H]2CO)CCC1 | 587.0 |

**C12H22 (±0.9 kJ/mol)**

| isomer | enthalpy above the lowest of these (kJ/mol) |
| --- | --- |
| C=C(C)[C@H]1CC[C@@H](C(C)(C)C)C1 | 0.0 |
| C=C(C)[C@H]1CC[C@H](C(C)(C)C)C1 | 0.2 |

**C10H11NO2S (±3 kJ/mol)**

| isomer | enthalpy above the lowest of these (kJ/mol) |
| --- | --- |
| CC(=O)CC(=O)SCc1ccncc1 | 0.0 |
| C[C@H](Cc1cccs1)OC(=O)CC#N | 3.6 |
| CC(=O)CCC(=O)/N=C/c1cccs1 | 27.3 |
| CSCC(=O)/N=C/Oc1ccccc1 | 51.9 |
| CC(=O)CC(=S)OCc1ccncc1 | 60.2 |
| COc1ccc(/C=N/C(=O)CS)cc1 | 63.9 |
| C[S@](=O)/C=N\C(=O)Cc1ccccc1 | 121.5 |
| O=C(CCc1ccccc1)O/N=C\S | 122.8 |
| Cc1ccc(/C=N/OC(=O)CS)cc1 | 123.9 |
| O=C(CS)O/N=C/Cc1ccccc1 | 143.8 |
| C=C(C)/C=N/OC(=O)Cc1cccs1 | 191.4 |
| C=CC/C=N/OC(=O)Cc1cccs1 | 220.0 |

**C5H9N (±1.2 kJ/mol)**

| isomer | enthalpy above the lowest of these (kJ/mol) |
| --- | --- |
| [C-]#[N+]CC(C)C | 0.0 |
| C=C[C@H]1CCN1 | 68.9 |
| CCC#CCN | 72.6 |
| C=C=CN(C)C | 114.7 |

**C6H10F2O4 (±0.9 kJ/mol)**

| isomer | enthalpy above the lowest of these (kJ/mol) |
| --- | --- |
| O=C(O)CC[C@H](O)[C@@H](O)C(F)F | 0.0 |
| O=C(O)CC[C@H](O)[C@H](O)C(F)F | 2.0 |